Bonds broken and formed, calculated (gas phase, 298.15 K, bond dissociation enthalpies in kcal/mol, ±0.4 kcal/mol)

NC(=S)NC=O + hydrogen ([H][H]) -> formamide (NC=O) + NC=S
Broken: N-C in NC(=S)NC=O 101.5, H-H in hydrogen ([H][H]) 104.1
Formed: N-H in formamide (NC=O) 113.4, C-H in NC=S 92.4
ΔH = 205.6 - 205.8 = -0.2 kcal/mol